# Calculated conformers (gas phase, atoms numbered as in the SMILES, hydrogens last, from a machine-learned potential, ±0.4 kJ/mol)

## [N-]=[N+]=NC(=O)C[C@@H]1CO1

| conformer | shape | ΔE (kJ/mol) |
| --- | --- | --- |
| 1 | N2-N3-C4-O5 0°; N3-C4-C6-C7 177°; C4-C6-C7-C8 -96° | 0.0 |
| 2 | N2-N3-C4-O5 0°; N3-C4-C6-C7 -156°; C4-C6-C7-C8 150° | 0.6 |
| 3 | N2-N3-C4-O5 2°; N3-C4-C6-C7 47°; C4-C6-C7-C8 139° | 2.2 |
| 4 | N2-N3-C4-O5 0°; N3-C4-C6-C7 104°; C4-C6-C7-C8 -93° | 2.2 |

## [N-]=[N+]=NC(=O)CC=O

| conformer | shape | ΔE (kJ/mol) |
| --- | --- | --- |
| 1 | N2-N3-C4-O5 0°; N3-C4-C6-C7 141°; C4-C6-C7-O8 -143° | 0.0 |
| 2 | N2-N3-C4-O5 4°; N3-C4-C6-C7 82°; C4-C6-C7-O8 1° | 1.1 |
| 3 | N2-N3-C4-O5 -1°; N3-C4-C6-C7 -57°; C4-C6-C7-O8 -127° | 2.0 |

## [N-]=[N+]=NC(=O)CCCO

| conformer | shape | ΔE (kJ/mol) |
| --- | --- | --- |
| 1 | N2-N3-C4-O5 0°; N3-C4-C6-C7 97°; C4-C6-C7-C8 51°; C6-C7-C8-O9 49°; C7-C8-O9-H16 -81°; hydrogen bond O9-H···O5 2.18 Å | 0.0 |
| 2 | N2-N3-C4-O5 0°; N3-C4-C6-C7 -172°; C4-C6-C7-C8 71°; C6-C7-C8-O9 60°; C7-C8-O9-H16 -176° | 1.1 |
| 3 | N2-N3-C4-O5 1°; N3-C4-C6-C7 -167°; C4-C6-C7-C8 -69°; C6-C7-C8-O9 88°; C7-C8-O9-H16 -46°; hydrogen bond O9-H···O5 1.90 Å | 2.5 |
| 4 | N2-N3-C4-O5 0°; N3-C4-C6-C7 -177°; C4-C6-C7-C8 -178°; C6-C7-C8-O9 -61°; C7-C8-O9-H16 180° | 3.1 |
| 5 | N2-N3-C4-O5 1°; N3-C4-C6-C7 179°; C4-C6-C7-C8 179°; C6-C7-C8-O9 -60°; C7-C8-O9-H16 -69° | 4.1 |

## [N-]=[N+]=NC(=O)CCF

| conformer | shape | ΔE (kJ/mol) |
| --- | --- | --- |
| 1 | N2-N3-C4-O5 0°; N3-C4-C6-C7 152°; C4-C6-C7-F8 -69° | 0.0 |
| 2 | N2-N3-C4-O5 0°; N3-C4-C6-C7 179°; C4-C6-C7-F8 -180° | 0.0 |
| 3 | N2-N3-C4-O5 -1°; N3-C4-C6-C7 -50°; C4-C6-C7-F8 -60° | 1.8 |

## [N-]=[N+]=NC(=O)CF

| conformer | shape | ΔE (kJ/mol) |
| --- | --- | --- |
| 1 | N2-N3-C4-O5 0°; N3-C4-C6-F7 -179° | 0.0 |
| 2 | N2-N3-C4-O5 0°; N3-C4-C6-F7 0° | 0.9 |

## [N-]=[N+]=NC(=O)CO

| conformer | shape | ΔE (kJ/mol) |
| --- | --- | --- |
| 1 | N2-N3-C4-O5 0°; N3-C4-C6-O7 180°; C4-C6-O7-H10 0°; hydrogen bond O7-H···O5 2.09 Å | 0.0 |
| 2 | N2-N3-C4-O5 1°; N3-C4-C6-O7 27°; C4-C6-O7-H10 -47° | 10.4 |
| 3 | N2-N3-C4-O5 1°; N3-C4-C6-O7 -178°; C4-C6-O7-H10 180° | 19.0 |
| 4 | N2-N3-C4-O5 0°; N3-C4-C6-O7 7°; C4-C6-O7-H10 -179° | 20.6 |